Bonds broken and formed, computed (gas phase, 298.15 K, bond dissociation enthalpies in kcal/mol, ±0.5 kcal/mol)

CSC1CSCS1 + Cl (hydrogen chloride) → CSC1(Cl)CSCS1 + [H][H] (hydrogen)
Broken: C-H in CSC1CSCS1 88.8, Cl-H in Cl (hydrogen chloride) 103.0
Formed: C-Cl in CSC1(Cl)CSCS1 70.8, H-H in [H][H] (hydrogen) 104.1
ΔH = 191.8 - 174.9 = 16.9 kcal/mol

O=Cc1cccc(NC[N+](=O)[O-])c1 + O (water) → O=[N+]([O-])CNc1cccc(O)c1 + C=O (formaldehyde)
Broken: C-C in O=Cc1cccc(NC[N+](=O)[O-])c1 99.1, O-H in O (water) 118.6
Formed: C-O in O=[N+]([O-])CNc1cccc(O)c1 111.9, C-H in C=O (formaldehyde) 88.1
ΔH = 217.7 - 200.0 = 17.7 kcal/mol